**Conformers (computed, gas phase, atoms numbered as in the SMILES, hydrogens last, from a machine-learned potential, ±0.4 kJ/mol)**

**CN(C)C[C@H]1C[C@](C)(C(N)=O)CC[C@@H]1O**

conformer: shape | ΔE (kJ/mol)
1: C1-N2-C4-C5 -74°; N2-C4-C5-C6 176°; C6-C7-C9-N10 -157°; C7-C9-N10-H30 16°; C13-C14-O15-H37 -164°; C4 on C5 equatorial; C8 on C7 equatorial; C9 on C7 axial; O15 on C14 equatorial; hydrogen bond O15-H···N2 1.91 Å | 0.0
2: C1-N2-C4-C5 -71°; N2-C4-C5-C6 178°; C6-C7-C9-N10 36°; C7-C9-N10-H30 168°; C13-C14-O15-H37 -167°; C4 on C5 equatorial; C8 on C7 equatorial; C9 on C7 axial; O15 on C14 equatorial; hydrogen bond O15-H···N2 1.93 Å | 5.0
3: C1-N2-C4-C5 -165°; N2-C4-C5-C6 63°; C6-C7-C9-N10 36°; C7-C9-N10-H30 172°; C13-C14-O15-H37 -48°; C4 on C5 equatorial; C8 on C7 equatorial; C9 on C7 axial; O15 on C14 equatorial | 16.8

**CN(C)C[C@H]1CC[C@H](Cl)[C@@H](C(=O)N[C@H]2CO[C@@H]3[C@H]4[C@H](F)CC[C@@]423)C1**

1: C1-N2-C4-C5 -172°; N2-C4-C5-C6 55°; C8-C10-C11-O12 55°; C10-C11-N13-C14 -180°; C11-N13-C14-C15 150°; C4 on C5 equatorial; Cl9 on C8 equatorial; C11 on C10 equatorial | 0.0
2: C1-N2-C4-C5 -171°; N2-C4-C5-C6 54°; C8-C10-C11-O12 65°; C10-C11-N13-C14 177°; C11-N13-C14-C15 156°; C4 on C5 equatorial; Cl9 on C8 equatorial; C11 on C10 equatorial | 5.5
3: C1-N2-C4-C5 -114°; N2-C4-C5-C6 -62°; C8-C10-C11-O12 57°; C10-C11-N13-C14 177°; C11-N13-C14-C15 -58°; C4 on C5 equatorial; Cl9 on C8 equatorial; C11 on C10 equatorial | 11.6
4: C1-N2-C4-C5 -168°; N2-C4-C5-C6 -89°; C8-C10-C11-O12 58°; C10-C11-N13-C14 180°; C11-N13-C14-C15 -58°; C4 on C5 equatorial; Cl9 on C8 equatorial; C11 on C10 equatorial | 16.0
5: C1-N2-C4-C5 172°; N2-C4-C5-C6 -177°; C8-C10-C11-O12 -167°; C10-C11-N13-C14 -179°; C11-N13-C14-C15 148°; C4 on C5 equatorial; Cl9 on C8 equatorial; C11 on C10 equatorial | 17.9

**CN(C)C[C@H]1CS[C@H](C(F)(F)F)C[C@@H]1Br**

1: C1-N2-C4-C5 -168°; N2-C4-C5-C6 54°; S7-C8-C9-F10 -64°; C4 on C5 equatorial; C9 on C8 equatorial; Br15 on C14 equatorial | 0.0
2: C1-N2-C4-C5 -165°; N2-C4-C5-C6 61°; S7-C8-C9-F10 -62° | 4.9
3: C1-N2-C4-C5 113°; N2-C4-C5-C6 -62°; S7-C8-C9-F10 -64°; C4 on C5 equatorial; C9 on C8 equatorial; Br15 on C14 equatorial | 5.1
4: C1-N2-C4-C5 163°; N2-C4-C5-C6 -176°; S7-C8-C9-F10 57° | 13.1
5: C1-N2-C4-C5 68°; N2-C4-C5-C6 99°; S7-C8-C9-F10 56°; C4 on C5 equatorial; C9 on C8 equatorial; Br15 on C14 equatorial | 14.4

**CN(C)C[C@H]1CS[C@@H](C(F)(F)F)C[C@H]1Br**

1: C1-N2-C4-C5 75°; N2-C4-C5-C6 58°; S7-C8-C9-F10 -176°; C4 on C5 axial; C9 on C8 equatorial; Br15 on C14 equatorial | 0.0
2: C1-N2-C4-C5 72°; N2-C4-C5-C6 54°; S7-C8-C9-F10 64°; C4 on C5 axial; C9 on C8 equatorial; Br15 on C14 equatorial | 0.2
3: C1-N2-C4-C5 170°; N2-C4-C5-C6 107°; S7-C8-C9-F10 -56°; C4 on C5 axial; C9 on C8 equatorial; Br15 on C14 equatorial | 10.8
4: C1-N2-C4-C5 171°; N2-C4-C5-C6 176°; S7-C8-C9-F10 -55°; C4 on C5 axial; C9 on C8 equatorial; Br15 on C14 equatorial | 17.3
5: C1-N2-C4-C5 163°; N2-C4-C5-C6 176°; S7-C8-C9-F10 60° | 21.3